A relaxed molecule: calculated positions (pm); atoms in the order of the SMILES, hydrogens last

Positions:
C1 -327.8 156.1 41.6
O2 -203.6 139.9 -28.5
C3 -167.5 12.6 -47.3
O4 -232.9 -82.4 -13.3
C5 -30.6 6.2 -112.3
C6 77.6 -10.5 -7.7
C7 66.2 -106.9 92.4
C8 167.0 -121.2 186.9
C9 279.8 -39.8 182.0
C10 291.3 56.4 82.3
C11 190.4 71.0 -12.1
C12 -25.6 -103.2 -217.8
F13 -126.5 -89.6 -304.7
F14 -31.4 -225.9 -167.6
F15 88.3 -93.5 -287.6
H16 -321.1 110.9 140.1
H17 -343.0 263.1 49.2
H18 -408.5 109.3 -14.1
H19 -14.3 99.5 -165.9
H20 -21.3 -170.3 96.1
H21 157.5 -195.9 264.3
H22 358.1 -51.4 255.5
H23 378.6 119.9 77.9
H24 199.3 145.8 -89.7

Bonds of each atom but hydrogen, with their lengths:
C1: O2 143.5, H16 108.6, H17 108.3, H18 108.7
O2: C1 143.5, C3 133.6
C3: O2 133.6, O4 120.2, C5 151.7
O4: C3 120.2
C5: C3 151.7, C6 151.4, C12 152.1, H19 108.8
C6: C5 151.4, C7 139.4, C11 139.2
C7: C6 139.4, C8 138.9, H20 108.1
C8: C7 138.9, C9 139.2, H21 108.0
C9: C8 139.2, C10 139.0, H22 108.0
C10: C9 139.0, C11 138.9, H23 108.0
C11: C6 139.2, C10 138.9, H24 108.1
C12: C5 152.1, F13 133.9, F14 132.7, F15 133.9
F13: C12 133.9
F14: C12 132.7
F15: C12 133.9

Double bond: C3=O4
Aromatic bonds: C6:C7, C6:C11, C7:C8, C8:C9, C9:C10, C10:C11

SMILES: COC(=O)[C@@H](c1ccccc1)C(F)(F)F